# Enthalpies of homolysis of O=C=C(Cc1cccs1)C1CC1, computed (isolated molecules, 298.15 K, ±0.5 kcal/mol)

bond,radicals formed,enthalpy of homolysis (kcal/mol)
C-H,O=C=C(Cc1cc[c]s1)C1CC1 + [H] (hydrogen atom),117.5
C-H,O=C=C(Cc1[c]ccs1)C1CC1 + [H] (hydrogen atom),115.4
C-H,O=C=C(Cc1c[c]cs1)C1CC1 + [H] (hydrogen atom),115.2
C-H,O=C=C(Cc1cccs1)C1[CH]C1 + [H] (hydrogen atom),109.0
C-C,O=C=[C]Cc1cccs1 + [CH]1CC1,101.0
C-H,O=C=C(Cc1cccs1)[C]1CC1 + [H] (hydrogen atom),98.5
C-C,[CH2]C(=C=O)C1CC1 + [c]1cccs1,97.0
C-H,O=C=C([CH]c1cccs1)C1CC1 + [H] (hydrogen atom),78.9
C-C,O=C=[C]C1CC1 + [CH2]c1cccs1,71.3